Computed conformers (gas phase, atoms numbered as in the SMILES, hydrogens last, ±0.1 kcal/mol)

**C#C[C@H]1COC[C@H]2CN[C@H](CC[C@H]3CCc4ncnnc43)C[C@H]21**

{"conformer": "1", "shape": "N9-C10-C11-C12 60°; C10-C11-C12-C13 -85°; C11-C12-C13-C14 -180°; C2 on C3 equatorial; C8 on C7 equatorial; C22 on C23 axial; C6 on C7 axial; C11 on C10 axial; C3 on C23 equatorial", "delta_e_kcal_per_mol": 0.00}
{"conformer": "2", "shape": "N9-C10-C11-C12 83°; C10-C11-C12-C13 -63°; C11-C12-C13-C14 -50°; C2 on C3 equatorial; C8 on C7 equatorial; C22 on C23 axial; C6 on C7 axial; C11 on C10 axial; C3 on C23 equatorial", "delta_e_kcal_per_mol": 0.72}
{"conformer": "3", "shape": "N9-C10-C11-C12 54°; C10-C11-C12-C13 177°; C11-C12-C13-C14 177°; C2 on C3 equatorial; C8 on C7 equatorial; C22 on C23 axial; C6 on C7 axial; C11 on C10 axial; C3 on C23 equatorial", "delta_e_kcal_per_mol": 0.90}
{"conformer": "4", "shape": "N9-C10-C11-C12 60°; C10-C11-C12-C13 -180°; C11-C12-C13-C14 74°; C2 on C3 equatorial; C8 on C7 equatorial; C22 on C23 axial; C6 on C7 axial; C11 on C10 axial; C3 on C23 equatorial", "delta_e_kcal_per_mol": 1.16}
{"conformer": "5", "shape": "N9-C10-C11-C12 179°; C10-C11-C12-C13 -170°; C11-C12-C13-C14 -54°; C2 on C3 equatorial; C8 on C7 equatorial; C22 on C23 axial; C6 on C7 axial; C11 on C10 axial; C3 on C23 equatorial", "delta_e_kcal_per_mol": 1.85}

**C#C[C@H]1COC[C@H]2CN[C@H](CC[C@H]3CCc4ncnnc43)C[C@@H]21**

{"conformer": "1", "shape": "N9-C10-C11-C12 69°; C10-C11-C12-C13 -61°; C11-C12-C13-C14 -178°", "delta_e_kcal_per_mol": 0.00}
{"conformer": "2", "shape": "N9-C10-C11-C12 52°; C10-C11-C12-C13 56°; C11-C12-C13-C14 59°", "delta_e_kcal_per_mol": 0.67}
{"conformer": "3", "shape": "N9-C10-C11-C12 61°; C10-C11-C12-C13 -180°; C11-C12-C13-C14 167°", "delta_e_kcal_per_mol": 0.83}
{"conformer": "4", "shape": "N9-C10-C11-C12 77°; C10-C11-C12-C13 -64°; C11-C12-C13-C14 -49°", "delta_e_kcal_per_mol": 0.93}
{"conformer": "5", "shape": "N9-C10-C11-C12 58°; C10-C11-C12-C13 179°; C11-C12-C13-C14 -67°", "delta_e_kcal_per_mol": 1.03}

**C#C[C@H]1COC[C@H]2CN[C@H](CC[C@@H]3CCc4ncnnc43)C[C@H]21**

{"conformer": "1", "shape": "N9-C10-C11-C12 66°; C10-C11-C12-C13 178°; C11-C12-C13-C14 -63°; C2 on C3 axial; C8 on C7 axial; C22 on C23 equatorial; C6 on C7 equatorial; C11 on C10 equatorial; C3 on C23 axial", "delta_e_kcal_per_mol": 0.00}
{"conformer": "2", "shape": "N9-C10-C11-C12 77°; C10-C11-C12-C13 -59°; C11-C12-C13-C14 82°; C2 on C3 axial; C8 on C7 axial; C22 on C23 equatorial; C6 on C7 equatorial; C11 on C10 equatorial; C3 on C23 axial", "delta_e_kcal_per_mol": 0.15}
{"conformer": "3", "shape": "N9-C10-C11-C12 61°; C10-C11-C12-C13 51°; C11-C12-C13-C14 -176°; C2 on C3 axial; C8 on C7 axial; C22 on C23 equatorial; C6 on C7 equatorial; C11 on C10 equatorial; C3 on C23 axial", "delta_e_kcal_per_mol": 0.34}
{"conformer": "4", "shape": "N9-C10-C11-C12 65°; C10-C11-C12-C13 58°; C11-C12-C13-C14 44°", "delta_e_kcal_per_mol": 1.05}
{"conformer": "5", "shape": "N9-C10-C11-C12 -58°; C10-C11-C12-C13 163°; C11-C12-C13-C14 60°; C2 on C3 axial; C8 on C7 axial; C22 on C23 equatorial; C6 on C7 equatorial; C11 on C10 equatorial; C3 on C23 axial", "delta_e_kcal_per_mol": 1.31}

**CC(=O)NCC(=O)CS(C)(=O)=O**

{"conformer": "1", "shape": "C1-C2-N4-C5 173°; C2-N4-C5-C6 -93°; N4-C5-C6-O7 -152°; C5-C6-C8-S9 -96°; C6-C8-S9-C10 -73°; hydrogen bond N4-H···O12 2.22 Å", "delta_e_kcal_per_mol": 0.00}
{"conformer": "2", "shape": "C1-C2-N4-C5 173°; C2-N4-C5-C6 -93°; N4-C5-C6-O7 -151°; C5-C6-C8-S9 -97°; C6-C8-S9-C10 -73°; hydrogen bond N4-H···O12 2.25 Å", "delta_e_kcal_per_mol": 0.00}
{"conformer": "3", "shape": "C1-C2-N4-C5 -171°; C2-N4-C5-C6 65°; N4-C5-C6-O7 13°; C5-C6-C8-S9 70°; C6-C8-S9-C10 50°", "delta_e_kcal_per_mol": 1.25}
{"conformer": "4", "shape": "C1-C2-N4-C5 -176°; C2-N4-C5-C6 161°; N4-C5-C6-O7 0°; C5-C6-C8-S9 -97°; C6-C8-S9-C10 -70°", "delta_e_kcal_per_mol": 1.77}

**Oc1cc(Cc2ccc3onnc3c2)ccc1Br**

{"conformer": "1", "shape": "H19-O1-C2-C3 -180°; C3-C4-C5-C6 -114°; C4-C5-C6-C7 61°", "delta_e_kcal_per_mol": 0.00}
{"conformer": "2", "shape": "H19-O1-C2-C3 180°; C3-C4-C5-C6 49°; C4-C5-C6-C7 61°", "delta_e_kcal_per_mol": 0.12}
{"conformer": "3", "shape": "H19-O1-C2-C3 -179°; C3-C4-C5-C6 -64°; C4-C5-C6-C7 -56°", "delta_e_kcal_per_mol": 0.13}
{"conformer": "4", "shape": "H19-O1-C2-C3 180°; C3-C4-C5-C6 -107°; C4-C5-C6-C7 -107°", "delta_e_kcal_per_mol": 0.68}
{"conformer": "5", "shape": "H19-O1-C2-C3 180°; C3-C4-C5-C6 81°; C4-C5-C6-C7 -95°", "delta_e_kcal_per_mol": 0.72}

**OB(O)c1ccc(CCl)[nH]1**

{"conformer": "1", "shape": "H11-O1-B2-O3 -180°; O1-B2-O3-H12 0°; O1-B2-C4-C5 0°; C6-C7-C8-Cl9 -116°", "delta_e_kcal_per_mol": 0.00}
{"conformer": "2", "shape": "H11-O1-B2-O3 0°; O1-B2-O3-H12 0°; O1-B2-C4-C5 0°; C6-C7-C8-Cl9 -118°", "delta_e_kcal_per_mol": 3.03}
{"conformer": "3", "shape": "H11-O1-B2-O3 0°; O1-B2-O3-H12 -180°; O1-B2-C4-C5 0°; C6-C7-C8-Cl9 -123°", "delta_e_kcal_per_mol": 3.55}

17
OB(O)c1ccc(CCl)[nH]1 conformer 1, 0.00 kcal/mol
O 0.2878 2.7986 1.9653
B 0.7596 1.9221 1.0318
O 2.0072 2.1236 0.5166
C -0.0300 0.7047 0.5094
C -1.2891 0.2028 0.8000
C -1.4926 -0.9577 0.0198
C -0.3548 -1.1398 -0.7406
C -0.0399 -2.1816 -1.7390
Cl 1.3501 -3.2095 -1.2288
N 0.5088 -0.1331 -0.4390
H -0.5918 2.5840 2.2753
H 2.4340 2.8950 0.8941
H -1.9888 0.6246 1.5029
H -2.3625 -1.5917 0.0030
H 0.2479 -1.7627 -2.6993
H -0.8885 -2.8428 -1.8731
H 1.4426 -0.0364 -0.7983

17
OB(O)c1ccc(CCl)[nH]1 conformer 2, 3.03 kcal/mol
O 2.2705 -2.3737 -0.5182
B 1.8799 -1.0693 -0.6138
O 2.6304 -0.0707 -1.1823
C 0.5080 -0.6628 -0.0515
C -0.4895 -1.3915 0.5747
C -1.5533 -0.5113 0.8742
C -1.1816 0.7432 0.4312
C -1.9039 2.0279 0.5169
Cl -2.2879 2.7038 -1.1116
N 0.0598 0.6376 -0.1149
H 3.1324 -2.5688 -0.8854
H 3.4790 -0.3404 -1.5323
H -0.4406 -2.4459 0.7857
H -2.4845 -0.7488 1.3597
H -1.3253 2.7995 1.0168
H -2.8487 1.8933 1.0313
H 0.5551 1.3779 -0.5805

17
OB(O)c1ccc(CCl)[nH]1 conformer 3, 3.55 kcal/mol
O 1.6016 2.6936 1.2391
B 0.8150 1.6126 1.4900
O 0.4020 1.4182 2.7832
C 0.4597 0.6982 0.2968
C 0.8464 0.8266 -1.0260
C 0.2710 -0.2317 -1.7649
C -0.4538 -0.9984 -0.8779
C -1.2263 -2.2367 -1.1047
Cl -2.9515 -2.0543 -0.6128
N -0.3249 -0.4375 0.3580
H 1.7709 3.1990 2.0365
H -0.1453 0.6492 2.9295
H 1.4791 1.6125 -1.4007
H 0.3694 -0.4260 -2.8193
H -0.8510 -3.0767 -0.5266
H -1.2218 -2.4926 -2.1583
H -0.8404 -0.7562 1.1582